Bonds broken and formed (computed, isolated molecules, 298.15 K, bond dissociation enthalpies in kJ/mol, ±3 kJ/mol):

NCc1c[nH]c2cc(C=O)ccc12 + OO -> NO + O=Cc1ccc2c(CO)c[nH]c2c1: ΔH -91.8 kJ/mol
  broken: N-C in NCc1c[nH]c2cc(C=O)ccc12 306.5, O-O in OO 209.5
  formed: N-O in NO 265.9, C-O in O=Cc1ccc2c(CO)c[nH]c2c1 341.9